Geometry and vibrations, computed (gas phase, Å, at the energy minimum)

C=CCc1ccc(C(C)C)cc1, C12H16:

Harmonic vibrations (cm^-1): 28, 45, 63, 126, 130, 195, 231, 252, 264, 289, 347, 396, 413, 427, 503, 544, 562, 610, 650, 712, 766, 819, 852, 858, 914, 930, 932, 938, 953, 966, 973, 983, 1024, 1039, 1073, 1080, 1125, 1141, 1178, 1202, 1204, 1235, 1247, 1313, 1325, 1345, 1352, 1368, 1380, 1402, 1420, 1450, 1454, 1483, 1492, 1497, 1509, 1514, 1556, 1622, 1665, 1690, 3025, 3031, 3032, 3034, 3060, 3104, 3109, 3115, 3118, 3142, 3153, 3164, 3164, 3180, 3182, 3240
Zero-point energy: 154.3 kcal/mol
Entropy at 298.15 K (vibrations below 60 cm^-1 counted as 60): 458.2 J/(mol K)
Rotational constants (GHz): 2.267, 0.458, 0.447

28
C=CCc1ccc(C(C)C)cc1
H 1.4516 0.5542 3.2928
H -1.6492 -1.6758 0.8927
H 2.7432 -1.0215 1.7035
H -1.4982 1.6620 -4.5236
H 1.9452 -2.4656 1.0826
C -1.5563 1.6959 -2.3254
C 0.0860 -0.4322 1.0653
H -0.0017 -0.2012 -4.8243
H 0.7383 2.2144 -0.9665
C -1.6556 -0.1328 -0.5960
H -0.2183 0.1793 3.7160
H -0.0445 -1.9804 2.4911
C 0.2100 1.3606 -0.5605
C 0.6516 -1.1716 2.2550
C 2.0097 -1.7939 1.9376
C -0.2738 0.1222 -3.8301
C -1.1197 -0.8229 0.4872
H 1.6839 1.0030 0.9446
H -2.5939 -0.4569 -1.0285
H 1.1014 -0.8162 4.3458
C -1.0002 0.9710 -1.1335
H 2.3811 -2.3586 2.7932
H 0.1475 -0.4178 -2.9930
C -1.1008 1.1509 -3.6531
H -2.6487 1.6687 -2.2963
C 0.7449 0.6717 0.5200
H -1.2831 2.7532 -2.2733
C 0.7493 -0.2597 3.4769

C=CCc1ccc(S(C)(=O)=O)cc1, C10H12O2S:

Harmonic vibrations (cm^-1): 27, 51, 54, 118, 120, 165, 220, 226, 276, 305, 341, 351, 410, 434, 462, 496, 531, 560, 586, 642, 671, 740, 789, 813, 860, 865, 932, 943, 957, 974, 975, 982, 996, 1022, 1039, 1078, 1119, 1122, 1189, 1200, 1203, 1234, 1325, 1327, 1342, 1351, 1367, 1379, 1437, 1453, 1460, 1463, 1487, 1535, 1620, 1649, 1691, 3029, 3060, 3066, 3148, 3159, 3166, 3175, 3181, 3181, 3207, 3208, 3243
Zero-point energy: 125.5 kcal/mol
Entropy at 298.15 K (vibrations below 60 cm^-1 counted as 60): 471.4 J/(mol K)
Rotational constants (GHz): 1.899, 0.345, 0.342

25
C=CCc1ccc(S(C)(=O)=O)cc1
H -1.3733 3.3410 -1.7272
C -0.3280 0.8685 1.0736
H -0.9908 4.8536 -0.8539
C 0.1410 1.4030 -0.1216
C 0.3556 0.5973 -1.2347
H -0.9987 -3.1712 -0.8337
S 0.4405 3.1366 -0.2366
H 1.9584 -2.0589 0.8099
O 0.6903 3.6360 1.0835
H -1.8705 3.5425 -0.0149
C 0.0837 -0.7617 -1.1460
H 0.3651 -4.6708 0.6433
H -1.4790 -2.9774 0.8337
O 1.3811 3.3593 -1.2947
H 0.2543 -1.4004 -2.0027
C -1.1206 3.7772 -0.7649
H 2.5385 -3.7752 1.1714
H 0.7457 1.0342 -2.1429
C -0.6591 -2.7950 0.1346
H -0.9530 -0.9213 2.0718
C 0.5349 -3.6024 0.5719
C -0.5949 -0.4926 1.1451
C -0.3995 -1.3191 0.0382
H -0.4612 1.5129 1.9310
C 1.7393 -3.1163 0.8659